Computed bond lengths and angles (gas phase, atoms numbered as in the SMILES, hydrogens last):

CN(C(=O)[C@@H]1CCCSC1)[C@H]1CC[C@H]1CN:

bond,length (Å)
C1-N2,1.450
N2-C3,1.360
C3=O4,1.226
C3-C5,1.522
C5-C6,1.527
C6-C7,1.525
C7-C8,1.521
C8-S9,1.807
S9-C10,1.804
N2-C11,1.457
C11-C12,1.539
C12-C13,1.546
C13-C14,1.549
C14-C15,1.520
C15-N16,1.460
C10-C5,1.532
C14-C11,1.549
C1-H17,1.092
C1-H18,1.088
C1-H19,1.084
C5-H20,1.091
C6-H21,1.091
C6-H22,1.091
C7-H23,1.092
C7-H24,1.092
C8-H25,1.092
C8-H26,1.089
C10-H27,1.090
C10-H28,1.092
C11-H29,1.091
C12-H30,1.088
C12-H31,1.088
C13-H32,1.089
C13-H33,1.088
C14-H34,1.088
C15-H35,1.094
C15-H36,1.091
N16-H37,1.012
N16-H38,1.012

angle,value (degrees)
C1-N2-C3,125.0
C1-N2-C11,119.2
C3-N2-C11,115.7
N2-C3-O4,120.4
N2-C3-C5,118.7
O4-C3-C5,120.9
C3-C5-C6,110.0
C3-C5-C10,108.2
C6-C5-C10,111.0
C5-C6-C7,112.5
C6-C7-C8,112.5
C7-C8-S9,112.4
C8-S9-C10,97.5
S9-C10-C5,112.6

CN(C(=O)C[N+](=O)[O-])c1cnsc1:

bond,length (Å)
C1-N2,1.458
N2-C3,1.363
C3=O4,1.215
C3-C5,1.519
C5-N6,1.497
N6=O7,1.216
N6-O8,1.222
N2-C9,1.415
C9:C10,1.420
C10:N11,1.316
N11:S12,1.646
S12:C13,1.693
C13:C9,1.374
C1-H14,1.085
C1-H15,1.087
C1-H16,1.090
C5-H17,1.087
C5-H18,1.084
C10-H19,1.081
C13-H20,1.077

angle,value (degrees)
C1-N2-C3,118.3
C1-N2-C9,117.4
C3-N2-C9,123.4
N2-C3-O4,123.3
N2-C3-C5,117.1
O4-C3-C5,119.6
C3-C5-N6,110.6
C5-N6-O7,116.4
C5-N6-O8,117.9
O7-N6-O8,125.7
N2-C9-C10,123.6
N2-C9-C13,126.0
C10-C9-C13,110.3
C9-C10-N11,116.2

CN(C(=O)N(B(O)O)c1cc(Cl)co1)c1nnns1:

bond,length (Å)
C1-N2,1.467
N2-C3,1.375
C3=O4,1.225
C3-N5,1.394
N5-B6,1.477
B6-O7,1.346
B6-O8,1.357
N5-C9,1.400
C9:C10,1.354
C10:C11,1.429
C11-Cl12,1.708
C11:C13,1.354
C13:O14,1.365
N2-C15,1.381
C15:N16,1.311
N16:N17,1.357
N17:N18,1.276
N18:S19,1.678
O14:C9,1.358
S19:C15,1.706
C1-H20,1.084
C1-H21,1.088
C1-H22,1.084
O7-H23,0.968
O8-H24,0.959
C10-H25,1.074
C13-H26,1.073

angle,value (degrees)
C1-N2-C3,124.6
C1-N2-C15,117.2
C3-N2-C15,118.0
N2-C3-O4,120.3
N2-C3-N5,117.9
O4-C3-N5,121.8
C3-N5-B6,119.8
C3-N5-C9,119.4
B6-N5-C9,119.9
N5-B6-O7,122.5
N5-B6-O8,115.8
O7-B6-O8,121.6
N5-C9-C10,133.3
N5-C9-O14,115.3

CN(C(=O)N(CCO)c1ccccn1)c1[nH]nnc1F:

bond,length (Å)
C1-N2,1.463
N2-C3,1.388
C3=O4,1.218
C3-N5,1.384
N5-C6,1.459
C6-C7,1.520
C7-O8,1.428
N5-C9,1.410
C9:C10,1.398
C10:C11,1.382
C11:C12,1.392
C12:C13,1.384
C13:N14,1.339
N2-C15,1.395
C15:N16,1.356
N16:N17,1.333
N17:N18,1.316
N18:C19,1.336
C19-F20,1.321
N14:C9,1.329
C19:C15,1.371
C1-H21,1.085
C1-H22,1.086
C1-H23,1.090
C6-H24,1.087
C6-H25,1.088
C7-H26,1.086
C7-H27,1.092
O8-H28,0.962
C10-H29,1.079
C11-H30,1.080
C12-H31,1.079
C13-H32,1.082
N16-H33,1.019

angle,value (degrees)
C1-N2-C3,116.2
C1-N2-C15,116.6
C3-N2-C15,119.1
N2-C3-O4,121.4
N2-C3-N5,116.3
O4-C3-N5,122.3
C3-N5-C6,116.0
C3-N5-C9,124.8
C6-N5-C9,118.9
N5-C6-C7,111.8
C6-C7-O8,112.1
N5-C9-C10,120.9
N5-C9-N14,115.6
C10-C9-N14,123.4

CN(C(=O)Nc1cc[nH]n1)[C@@]1(C)CN(CC(=O)n2cncn2)CS1:

bond,length (Å)
C1-N2,1.453
N2-C3,1.377
C3=O4,1.221
C3-N5,1.379
N5-C6,1.393
C6:C7,1.409
C7:C8,1.376
C8:N9,1.346
N9:N10,1.348
N2-C11,1.467
C11-C12,1.520
C11-C13,1.524
C13-N14,1.451
N14-C15,1.449
C15-C16,1.511
C16=O17,1.202
C16-N18,1.412
N18:C19,1.358
C19:N20,1.308
N20:C21,1.371
C21:N22,1.312
N14-C23,1.450
C23-S24,1.823
N10:C6,1.327
S24-C11,1.856
N22:N18,1.365
C1-H25,1.093
C1-H26,1.087
C1-H27,1.087
N5-H28,1.005
C7-H29,1.072
C8-H30,1.075
N9-H31,1.001
C12-H32,1.089
C12-H33,1.090
C12-H34,1.088
C13-H35,1.101
C13-H36,1.083
C15-H37,1.097
C15-H38,1.089
C19-H39,1.075
C21-H40,1.076
C23-H41,1.088
C23-H42,1.098

angle,value (degrees)
C1-N2-C3,119.7
C1-N2-C11,116.7
C3-N2-C11,122.8
N2-C3-O4,124.7
N2-C3-N5,113.6
O4-C3-N5,121.6
C3-N5-C6,122.7
N5-C6-C7,129.6
N5-C6-N10,117.8
C7-C6-N10,112.6
C6-C7-C8,103.6
C7-C8-N9,107.0
C8-N9-N10,112.9
N9-N10-C6,103.8

CN(C(=O)Nc1cccc(NO)c1)c1ccccn1:

bond,length (Å)
C1-N2,1.458
N2-C3,1.424
C3=O4,1.218
C3-N5,1.353
N5-C6,1.403
C6:C7,1.401
C7:C8,1.383
C8:C9,1.392
C9:C10,1.388
C10-N11,1.414
N11-O12,1.423
C10:C13,1.397
N2-C14,1.394
C14:C15,1.410
C15:C16,1.381
C16:C17,1.391
C17:C18,1.381
C18:N19,1.336
C13:C6,1.390
N19:C14,1.336
C1-H20,1.089
C1-H21,1.090
C1-H22,1.081
N5-H23,1.018
C7-H24,1.082
C8-H25,1.081
C9-H26,1.078
N11-H27,1.012
O12-H28,0.960
C13-H29,1.078
C15-H30,1.076
C16-H31,1.081
C17-H32,1.079
C18-H33,1.082

angle,value (degrees)
C1-N2-C3,114.6
C1-N2-C14,117.0
C3-N2-C14,128.3
N2-C3-O4,119.4
N2-C3-N5,115.9
O4-C3-N5,124.7
C3-N5-C6,127.1
N5-C6-C7,116.0
N5-C6-C13,124.3
C7-C6-C13,119.8
C6-C7-C8,119.8
C7-C8-C9,121.1
C8-C9-C10,118.6
C9-C10-N11,121.9